## Calculated bond strengths of FC(F)(F)CSCCl (isolated molecules, 298.15 K, from a machine-learned potential, ±0.5 kcal/mol)

bond	radicals formed	bond dissociation enthalpy (kcal/mol)
C-S	FC(F)(F)C[S] + [CH2]Cl	72.1
C-S	[CH2]C(F)(F)F + [S]CCl	75.9
C-Cl	[CH2]SCC(F)(F)F + [Cl]	77.0
C-C	F[C](F)F + [CH2]SCCl	92.6
C-H	FC(F)(F)CS[CH]Cl + [H]	93.8
C-H	FC(F)(F)[CH]SCCl + [H]	96.4
C-F	[F] + F[C](F)CSCCl	125.8